# Calculated electron affinities of radicals (isolated molecules, 298.15 K, ±0.03 eV)

radical: anion | electron affinity (eV)
- COC(=O)c1cccc(C(=O)[CH]Br)c1: COC(=O)c1cccc(C(=O)[CH-]Br)c1 | 2.534
- COCCOC=CC[O]: COCCOC=CC[O-] | 1.976
- N#C[C]1SCCCSCC1(Cc1nncn1C=O)C(Cl)=NO: N#C[C-]1SCCCSCC1(Cc1nncn1C=O)C(Cl)=NO | 2.795
- N#CC1SCCCSCC1(Cc1nncn1C=O)C(Cl)=N[O]: N#CC1SCCCSCC1(Cc1nncn1C=O)C(Cl)=N[O-] | 3.012
- O=C([N]CO)OCCc1ccccc1: O=C([N-]CO)OCCc1ccccc1 | 3.135
- [O]CNC(=O)OCCc1ccccc1: O=C(NC[O-])OCCc1ccccc1 | 2.517